# Reaction energies (calculated, gas phase, 298.15 K, machine-learned potential, ±0.5 kcal/mol)

{"reaction": "Brc1coc(Br)n1 + Cl (hydrogen chloride) = Clc1nc(Br)co1 + Br (hydrogen bromide)", "type": "exchange of bromine for chlorine", "heat_of_reaction_kcal_per_mol": 0.5, "delta_g_kcal_per_mol": 0.5}
{"reaction": "Brc1cocn1 + Cl (hydrogen chloride) = Clc1cocn1 + Br (hydrogen bromide)", "type": "exchange of bromine for chlorine", "heat_of_reaction_kcal_per_mol": 0.9, "delta_g_kcal_per_mol": 0.9}
{"reaction": "Brc1ncco1 + Cl (hydrogen chloride) = Clc1ncco1 + Br (hydrogen bromide)", "type": "exchange of bromine for chlorine", "heat_of_reaction_kcal_per_mol": 0.5, "delta_g_kcal_per_mol": 0.5}
{"reaction": "C#Cc1coc(Br)n1 + [H][H] (hydrogen) = C=Cc1coc(Br)n1", "type": "hydrogenation of the C#C bond to C=C", "heat_of_reaction_kcal_per_mol": -44.7, "delta_g_kcal_per_mol": -35.8}
{"reaction": "C#Cc1coc(C=O)n1 + NO (hydroxylamine) = C#Cc1coc(C=NO)n1 + O (water)", "type": "oxime formation", "heat_of_reaction_kcal_per_mol": -15.0, "delta_g_kcal_per_mol": -13.0}
{"reaction": "C#Cc1coc(CN)n1 + [H][H] (hydrogen) = C=Cc1coc(CN)n1", "type": "hydrogenation of the C#C bond to C=C", "heat_of_reaction_kcal_per_mol": -44.1, "delta_g_kcal_per_mol": -35.1}
{"reaction": "C#Cc1coc(CO)n1 + O[N+](=O)[O-] (nitric acid) = C#Cc1nc(CO)oc1[N+](=O)[O-] + O (water)", "type": "nitration of the aromatic ring with nitric acid", "heat_of_reaction_kcal_per_mol": -20.2, "delta_g_kcal_per_mol": -19.1}